Computed electron affinities of radicals (gas phase, 298.15 K, machine-learned potential, ±2 kJ/mol):

radical: anion | electron affinity (kJ/mol)
- N#Cc1cccc(C(=O)[CH]N)c1: N#Cc1cccc(C(=O)[CH-]N)c1 | 171.7
- N#Cc1cccc(C(=O)C[NH])c1: N#Cc1cccc(C(=O)C[NH-])c1 | 188.1
- N#Cc1cccc(C(=O)[CH]O)c1: N#Cc1cccc(C(=O)[CH-]O)c1 | 211.3
- N#Cc1cccc(C(=O)[CH]S)c1: N#Cc1cccc(C(=O)[CH-]S)c1 | 242.3
- NC(=O)c1cccc(C(=O)[CH]CO)c1: NC(=O)c1cccc(C(=O)[CH-]CO)c1 | 256.5
- N#Cc1cccc(C(=O)[CH]Cl)c1: N#Cc1cccc(C(=O)[CH-]Cl)c1 | 259.7
- NC(=O)CC(=O)c1cccc([O])c1: NC(=O)CC(=O)c1cccc([O-])c1 | 277.8
- N#Cc1cccc(C(=O)C[O])c1: N#Cc1cccc(C(=O)C[O-])c1 | 279.3
- N#Cc1cccc(C(=O)C[S])c1: N#Cc1cccc(C(=O)C[S-])c1 | 283.9
- NC(=O)[CH]C(=O)c1ccccc1: NC(=O)[CH-]C(=O)c1ccccc1 | 286.8
- NC(=O)[CH]C(=O)c1cccc(O)c1: NC(=O)[CH-]C(=O)c1cccc(O)c1 | 293.3
- NC(=O)[CH]C(=O)c1cccc(F)c1: NC(=O)[CH-]C(=O)c1cccc(F)c1 | 302.5
- NC(=O)[CH]C(=O)c1cccc(C(=O)O)c1: NC(=O)[CH-]C(=O)c1cccc(C(=O)O)c1 | 305.4
- NC(=O)c1cccc(C(=O)CC[O])c1: NC(=O)c1cccc(C(=O)CC[O-])c1 | 306.0
- NC(=O)c1cccc(C(=O)[CH]C(F)(F)F)c1: NC(=O)c1cccc(C(=O)[CH-]C(F)(F)F)c1 | 308.7
- NC(=O)[CH]C(=O)c1cccc(C(N)=O)c1: NC(=O)[CH-]C(=O)c1cccc(C(N)=O)c1 | 312.5
- [NH]C(=O)CC(=O)c1ccccc1: [NH-]C(=O)CC(=O)c1ccccc1 | 313.6
- [NH]C(=O)CC(=O)c1cccc(O)c1: [NH-]C(=O)CC(=O)c1cccc(O)c1 | 325.5
- [NH]C(=O)CC(=O)c1cccc(C(=O)O)c1: [NH-]C(=O)CC(=O)c1cccc(C(=O)O)c1 | 329.0
- [NH]C(=O)CC(=O)c1cccc(F)c1: [NH-]C(=O)CC(=O)c1cccc(F)c1 | 330.2
- [NH]C(=O)c1cccc(C(=O)CCO)c1: [NH-]C(=O)c1cccc(C(=O)CCO)c1 | 330.9
- [NH]C(=O)c1cccc(C(=O)CC(N)=O)c1: [NH-]C(=O)c1cccc(C(=O)CC(N)=O)c1 | 334.1
- [NH]C(=O)c1cccc(C(=O)CC(F)(F)F)c1: [NH-]C(=O)c1cccc(C(=O)CC(F)(F)F)c1 | 340.6
- [NH]C(=O)CC(=O)c1cccc(C(N)=O)c1: [NH-]C(=O)CC(=O)c1cccc(C(N)=O)c1 | 366.8
- NC(=O)CC(=O)c1cccc(C([O])=O)c1: NC(=O)CC(=O)c1cccc(C(=O)[O-])c1 | 388.0